**Conformers, computed (gas phase, atoms numbered as in the SMILES, hydrogens last, from a machine-learned potential, ±0.1 kcal/mol)**

C/C(CCCO)=N\O

conformer: shape | ΔE (kcal/mol)
1: C1-C2-C3-C4 75°; C2-C3-C4-C5 52°; C3-C4-C5-O6 52°; C4-C5-O6-H18 -74°; C2-N7-O8-H19 178°; hydrogen bond O6-H···N7 2.27 Å | 0.00
2: C1-C2-C3-C4 -67°; C2-C3-C4-C5 -68°; C3-C4-C5-O6 69°; C4-C5-O6-H18 -73°; C2-N7-O8-H19 -178° | 0.88
3: C1-C2-C3-C4 -174°; C2-C3-C4-C5 -70°; C3-C4-C5-O6 89°; C4-C5-O6-H18 -40°; C2-N7-O8-H19 -180°; hydrogen bond O6-H···N7 1.91 Å | 1.26
4: C1-C2-C3-C4 67°; C2-C3-C4-C5 -175°; C3-C4-C5-O6 65°; C4-C5-O6-H18 -177°; C2-N7-O8-H19 179° | 1.87
5: C1-C2-C3-C4 -180°; C2-C3-C4-C5 179°; C3-C4-C5-O6 -61°; C4-C5-O6-H18 -66°; C2-N7-O8-H19 -179° | 2.14

CCC(=O)OCC(=O)OC

1: C1-C2-C3-O4 -3°; C2-C3-O5-C6 175°; C3-O5-C6-C7 -72°; O5-C6-C7-O8 -6°; C6-C7-O9-C10 180° | 0.00
2: C1-C2-C3-O4 -101°; C2-C3-O5-C6 -173°; C3-O5-C6-C7 71°; O5-C6-C7-O8 8°; C6-C7-O9-C10 -179° | 0.57
3: C1-C2-C3-O4 -7°; C2-C3-O5-C6 175°; C3-O5-C6-C7 -72°; O5-C6-C7-O8 173°; C6-C7-O9-C10 179° | 0.81
4: C1-C2-C3-O4 -98°; C2-C3-O5-C6 178°; C3-O5-C6-C7 -73°; O5-C6-C7-O8 -7°; C6-C7-O9-C10 179° | 1.07

CC[C@H]1CCC[C@@]1(/N=C(/c1nc(B(O)O)ns1)C(C)C)C(=O)O

1: C1-C2-C3-C4 66°; C6-C7-N8-C9 71°; N8-C9-C10-N11 178°; N11-C12-B13-O14 1°; C12-B13-O14-H36 0° | 0.00
2: C1-C2-C3-C4 -35°; C6-C7-N8-C9 68°; N8-C9-C10-N11 175°; N11-C12-B13-O14 -179°; C12-B13-O14-H36 0° | 0.44
3: C1-C2-C3-C4 -38°; C6-C7-N8-C9 -54°; N8-C9-C10-N11 180°; N11-C12-B13-O14 0°; C12-B13-O14-H36 0° | 5.68
4: C1-C2-C3-C4 175°; C6-C7-N8-C9 72°; N8-C9-C10-N11 174°; N11-C12-B13-O14 175°; C12-B13-O14-H36 179° | 6.14
5: C1-C2-C3-C4 -42°; C6-C7-N8-C9 -52°; N8-C9-C10-N11 177°; N11-C12-B13-O14 0°; C12-B13-O14-H36 180°; hydrogen bond O23-H···N8 1.87 Å | 7.72

COC[C@H](CC=O)Cc1ccc(C)cc1

1: C1-O2-C3-C4 177°; O2-C3-C4-C5 64°; C3-C4-C5-C6 71°; C4-C5-C6-O7 5°; C3-C4-C8-C9 -56° | 0.00
2: C1-O2-C3-C4 178°; O2-C3-C4-C5 60°; C3-C4-C5-C6 163°; C4-C5-C6-O7 -6°; C3-C4-C8-C9 -64° | 0.01
3: C1-O2-C3-C4 -178°; O2-C3-C4-C5 61°; C3-C4-C5-C6 70°; C4-C5-C6-O7 5°; C3-C4-C8-C9 -175° | 0.40
4: C1-O2-C3-C4 -177°; O2-C3-C4-C5 -60°; C3-C4-C5-C6 164°; C4-C5-C6-O7 -5°; C3-C4-C8-C9 -70° | 0.61
5: C1-O2-C3-C4 179°; O2-C3-C4-C5 -62°; C3-C4-C5-C6 168°; C4-C5-C6-O7 -4°; C3-C4-C8-C9 70° | 0.91

O=C(O)C1=C[C@H]1C(=O)O

1: O1-C2-O3-H10 0°; O1-C2-C4-C5 -176°; C5-C6-C7-O8 27°; C6-C7-O9-H13 -179° | 0.00
2: O1-C2-O3-H10 -1°; O1-C2-C4-C5 7°; C5-C6-C7-O8 28°; C6-C7-O9-H13 -180° | 0.09
3: O1-C2-O3-H10 -177°; O1-C2-C4-C5 79°; C5-C6-C7-O8 54°; C6-C7-O9-H13 -178°; hydrogen bond O3-H···O8 1.91 Å | 0.32
4: O1-C2-O3-H10 176°; O1-C2-C4-C5 161°; C5-C6-C7-O8 29°; C6-C7-O9-H13 -180° | 3.73

NC(=O)CC[C@H](Br)OC(F)(F)F

1: H13-N1-C2-O3 -5°; N1-C2-C4-C5 -171°; C2-C4-C5-C6 65°; C4-C5-C6-Br7 -178°; C5-C6-O8-C9 -141° | 0.00
2: H13-N1-C2-O3 5°; N1-C2-C4-C5 174°; C2-C4-C5-C6 -61°; C4-C5-C6-Br7 -58°; C5-C6-O8-C9 -145° | 0.28
3: H13-N1-C2-O3 179°; N1-C2-C4-C5 -173°; C2-C4-C5-C6 178°; C4-C5-C6-Br7 65°; C5-C6-O8-C9 -145° | 1.45
4: H13-N1-C2-O3 179°; N1-C2-C4-C5 165°; C2-C4-C5-C6 176°; C4-C5-C6-Br7 -177°; C5-C6-O8-C9 -144° | 1.87